# Bond dissociation enthalpy by substituent (computed, isolated molecules, 298.15 K, ±0.5 kcal/mol)

substituent  molecule            product                    bond dissociation enthalpy (kcal/mol)
bromo        O=C(CBr)CC1CC1      O=[C]CBr + [CH2]C1CC1      80.5
formyl       O=CCC(=O)CC1CC1     O=[C]CC=O + [CH2]C1CC1     81.8
methylthio   CSCC(=O)CC1CC1      CSC[C]=O + [CH2]C1CC1      82.0
aminomethyl  NCCC(=O)CC1CC1      NCC[C]=O + [CH2]C1CC1      81.1
carbamoyl    NC(=O)CC(=O)CC1CC1  NC(=O)C[C]=O + [CH2]C1CC1  82.5